**Acidities, calculated (isolated molecules, 298.15 K, machine-learned potential, ±0.4 kcal/mol)**

C#CCCOO:

ion formed: atom | deprotonation enthalpy (kcal/mol)
C#CCCO[O-]: O | 364.2
[C-]#CCCOO: C | 368.0

C=C(C)COO:

C=C(C)CO[O-]: O | 367.0

C=CCCOO:

C=CCCO[O-]: O | 367.2

C=CCOO:

C=CCO[O-]: O | 368.4

CC(=O)COO:

[CH2-]C(=O)COO: C | 351.3
CC(=O)CO[O-]: O | 359.0

CC(=O)NCOO:

CC(=O)[N-]COO: N | 346.1
CC(=O)NCO[O-]: O | 356.6
[CH2-]C(=O)NCOO: C | 360.6

CC(=O)OCOO:

[CH2-]C(=O)OCOO: C | 355.5
CC(=O)OCO[O-]: O | 359.8

CC(C)(C)COO:

CC(C)(C)CO[O-]: O | 368.2

CCCOO:

CCCO[O-]: O | 370.0

CCOO:

CCO[O-]: O | 371.4

COCCOO:

COCCO[O-]: O | 366.4

COCOO:

COCO[O-]: O | 366.4